Calculated positions (Å), a relaxed molecule. Atoms in the order of the SMILES, hydrogens last

COCCOOC:

Bonds of each atom but hydrogen, with their lengths:
C1: O2 1.408, H8 1.095, H9 1.096, H10 1.086
O2: C1 1.408, C3 1.407
C3: O2 1.407, C4 1.507, H11 1.098, H12 1.095
C4: C3 1.507, O5 1.412, H13 1.093, H14 1.091
O5: C4 1.412, O6 1.456
O6: O5 1.456, C7 1.413
C7: O6 1.413, H15 1.089, H16 1.090, H17 1.090

17
COCCOOC
C -1.990 -1.395 0.384
O -1.199 -0.670 -0.527
C 0.160 -1.019 -0.421
C 0.965 -0.163 -1.365
O 0.944 1.213 -1.047
O 1.664 1.334 0.213
C 0.826 2.131 1.024
H -1.895 -2.474 0.223
H -1.707 -1.173 1.419
H -3.023 -1.101 0.224
H 0.307 -2.073 -0.690
H 0.517 -0.880 0.605
H 1.997 -0.520 -1.400
H 0.536 -0.202 -2.367
H 1.367 2.243 1.962
H 0.665 3.109 0.571
H -0.134 1.642 1.192